## Computed acidities (gas phase, 298.15 K, machine-learned potential, ±1.9 kJ/mol)

### C=CC=CC=NCCO

ion formed	atom	deprotonation enthalpy (kJ/mol)
C=CC=CC=NCC[O-]	O	1550

### C=CC=NC(N)=O

ion formed	atom	deprotonation enthalpy (kJ/mol)
C=CC=NC([NH-])=O	N	1504